## Electron affinities of radicals, calculated (gas phase, 298.15 K, machine-learned potential, ±0.02 eV)

radical,anion,electron affinity (eV)
CC(C)(C)[CH]C(=O)OCBr,CC(C)(C)[CH-]C(=O)OCBr,2.188
COc1oncc1C[O],COc1oncc1C[O-],2.484
O=C([CH]C(=O)[N+](=O)[O-])C1CC1,O=C([CH-]C(=O)[N+](=O)[O-])C1CC1,3.865
O=C(CC(=O)[N+](=O)[O-])[C]1CC1,O=C(CC(=O)[N+](=O)[O-])[C-]1CC1,2.477
COC(=O)[C](C#N)Cc1ccco1,COC(=O)[C-](C#N)Cc1ccco1,2.757
[CH2]C(=O)OC(N)(O)CO,[CH2-]C(=O)OC(N)(O)CO,2.467
CCC#CC[NH],CCC#CC[NH-],0.877